Tautomers, computed (isolated molecules, 298.15 K, from a machine-learned potential, ±0.4 kcal/mol)

tautomer A,tautomer B,ΔH (A to B) (kcal/mol),ΔG (A to B) (kcal/mol)
O=[N+]([O-])c1ccc(O)o1,O=C1C=CC([N+](=O)[O-])O1,-12.8,-12.9
O=[N+]([O-])c1ccc(O)o1,O=C1C=CC(=[N+]([O-])O)O1,-3.9,-4.0
O=[N+]([O-])c1ccc(O)o1,O=C1CC=C([N+](=O)[O-])O1,-6.4,-6.5
C=CC(C#N)NC=CC,C=CC(C#N)N=CCC,-4.4,-4.5
C=CNC(=O)NP(C)C,CC=NC(=O)NP(C)C,0.6,0.7
C=CNC(=O)NP(C)C,C=CN=C(O)NP(C)C,16.8,17.4
C=CNC(=O)NP(C)C,C=CNC(O)=NP(C)C,13.6,13.7
C=CNC(=O)NP(C)C,CC=NC(O)=NP(C)C,16.5,16.2